## Isomers (calculated, gas phase, 298.15 K)

### C10H9NO (±0.02 eV)

isomer: ΔH relative to the lowest isomer listed (eV)
- N#CC/C=C/c1cccc(O)c1: 0.000
- CO/C=C/c1cccc(C#N)c1: 0.440

### C9H16N2O3S2 (±0.03 eV)

- CO[C@]1(C)[C@H]([C@@H](N)S)S[C@H](C=O)[C@H]1C(N)=O: 0.000
- CC[C@H](O)Cc1nc(SC)c(S(C)(=O)=O)[nH]1: 0.050

### C7H14FNO3S (±0.01 eV)

- NS(=O)(=O)[C@H]1CC[C@H](CO)[C@H](F)C1: 0.000
- NS(=O)(=O)[C@H]1CC[C@H](CO)[C@@H](F)C1: 0.026
- NS(=O)(=O)[C@H]1CC[C@@H](CO)[C@H](F)C1: 0.063
- NS(=O)(=O)[C@H]1CC[C@@H](CO)[C@@H](F)C1: 0.104

### C7H8N2O (±0.009 eV)

- C=CCCC(=O)/N=C/C#N: 0.000
- C=CCCC(=O)/N=C\C#N: 0.046

### C11H17F4N (±0.011 eV)

- F[C@H]1CCCN[C@H](C(F)(F)F)[C@H]2CCC[C@@H]21: 0.000
- F[C@H]1CCCN[C@H](C(F)(F)F)[C@@H]2CCC[C@H]21: 0.009
- F[C@H]1CCCN[C@@H](C(F)(F)F)[C@H]2CCC[C@H]21: 0.091
- F[C@H]1CCCN[C@H](C(F)(F)F)[C@H]2CCC[C@H]21: 0.168

### C9H10O4 (±0.02 eV)

- O=C(O)CC/C(O)=C/c1ccco1: 0.000
- O=C(O)C/C=C(\O)Cc1ccco1: 0.233
- COC(=O)/C=C(\O)Cc1ccco1: 0.277
- COCOC(=O)/C=C/c1ccco1: 1.075
- CO/C=C/C(=O)OCc1ccco1: 1.187
- C#CCCOC(=O)/C=C/CC(=O)O: 1.275
- CC#CCOC(=O)/C=C/OC(C)=O: 1.535
- CC#CCOC(=O)/C=C/C(=O)OC: 1.697